Computed conformers (gas phase, atoms numbered as in the SMILES, hydrogens last, from a machine-learned potential, ±0.1 kcal/mol)

C=C[C@@H]1[C@H](F)N1/C=N\O:

conformer	shape	ΔE (kcal/mol)
1	C1-C2-C3-C4 -150°; C4-N6-C7-N8 130°; C7-N8-O9-H16 178°	0.00
2	C1-C2-C3-C4 -147°; C4-N6-C7-N8 -58°; C7-N8-O9-H16 -178°	0.21
3	C1-C2-C3-C4 -151°; C4-N6-C7-N8 33°; C7-N8-O9-H16 179°	4.41

O=C1N[C@@H]([C@@H]2CO2)[C@@H]1[N+](=O)[O-]:

conformer	shape	ΔE (kcal/mol)
1	N3-C4-C5-C6 25°; C4-C8-N9-O10 -36°	0.00
2	N3-C4-C5-C6 141°; C4-C8-N9-O10 138°	0.40
3	N3-C4-C5-C6 -108°; C4-C8-N9-O10 147°	0.84